Computed conformers of C=CC[C@H](F)C(=O)OC (isolated molecules, atoms numbered as in the SMILES, hydrogens last, machine-learned potential, ±0.1 kcal/mol)

conformer: shape, ΔE (kcal/mol)
1: C1-C2-C3-C4 113°; C2-C3-C4-F5 63°; C3-C4-C6-O7 -64°; C4-C6-O8-C9 -178°, 0.00
2: C1-C2-C3-C4 -119°; C2-C3-C4-F5 -61°; C3-C4-C6-O7 -68°; C4-C6-O8-C9 -179°, 0.56
3: C1-C2-C3-C4 -114°; C2-C3-C4-F5 64°; C3-C4-C6-O7 -56°; C4-C6-O8-C9 179°, 0.86
4: C1-C2-C3-C4 116°; C2-C3-C4-F5 -64°; C3-C4-C6-O7 104°; C4-C6-O8-C9 178°, 1.02
5: C1-C2-C3-C4 -120°; C2-C3-C4-F5 64°; C3-C4-C6-O7 114°; C4-C6-O8-C9 180°, 1.14